**Geometry and vibrations of CC[C@@H]1NCC[C@@H]2[C@@H](N)[C@H]3CCCC[C@H]3[C@@H](S(N)(=O)=O)[C@H]21, C15H29N3O2S (calculated, gas phase, Å, at the energy minimum)**

Harmonic vibrations (cm^-1): 51, 63, 85, 100, 107, 128, 145, 164, 170, 183, 201, 214, 224, 235, 250, 262, 268, 274, 309, 312, 338, 358, 376, 420, 422, 442, 453, 482, 487, 498, 506, 527, 566, 578, 618, 655, 669, 698, 716, 753, 775, 794, 834, 848, 866, 884, 887, 893, 905, 909, 932, 948, 979, 988, 1010, 1034, 1057, 1060, 1065, 1072, 1081, 1094, 1102, 1112, 1116, 1131, 1135, 1150, 1152, 1168, 1180, 1182, 1192, 1204, 1230, 1236, 1253, 1264, 1276, 1288, 1295, 1300, 1306, 1316, 1333, 1346, 1348, 1353, 1363, 1371, 1373, 1378, 1380, 1390, 1393, 1397, 1399, 1403, 1410, 1417, 1419, 1428, 1438, 1484, 1485, 1491, 1494, 1497, 1499, 1508, 1510, 1515, 1533, 1593, 1655, 2958, 2961, 2967, 2991, 2994, 2999, 3010, 3022, 3032, 3042, 3047, 3051, 3053, 3056, 3064, 3070, 3074, 3081, 3104, 3109, 3113, 3119, 3122, 3132, 3489, 3512, 3531, 3576, 3643
Zero-point energy: 1180 kJ/mol
Entropy at 298.15 K (vibrations below 60 cm^-1 counted as 60): 601.6 J/(mol K)
Rotational constants (GHz): 0.411, 0.275, 0.196

50
C15H29N3O2S
C -2.010 3.169 -2.921
C -0.936 2.402 -2.159
C -1.451 1.797 -0.860
N -1.916 2.896 0.006
C -1.861 2.634 1.449
C -2.122 1.165 1.708
C -0.984 0.305 1.144
C 0.171 0.085 2.126
N -0.325 -0.331 3.434
C 1.249 -0.850 1.520
C 0.944 -2.339 1.701
C 2.095 -3.198 1.189
C 2.375 -2.916 -0.280
C 2.683 -1.437 -0.499
C 1.641 -0.462 0.073
C 0.490 -0.032 -0.880
S -0.465 -1.294 -1.743
N 0.607 -1.841 -2.876
O -1.494 -0.624 -2.477
O -0.800 -2.382 -0.876
C -0.393 0.967 -0.115
H -2.833 2.502 -3.175
H -2.419 3.986 -2.330
H -1.610 3.580 -3.847
H -0.092 3.063 -1.924
H -0.557 1.610 -2.800
H -2.305 1.162 -1.096
H -1.371 3.722 -0.203
H -2.612 3.248 1.945
H -0.890 2.903 1.886
H -2.227 0.979 2.774
H -3.063 0.892 1.226
H -1.392 -0.674 0.873
H 0.643 1.062 2.283
H 0.447 -0.470 4.074
H -0.801 -1.222 3.361
H 2.164 -0.672 2.102
H 0.024 -2.615 1.189
H 0.805 -2.542 2.764
H 1.866 -4.254 1.334
H 2.994 -2.982 1.776
H 3.220 -3.511 -0.630
H 1.501 -3.231 -0.849
H 3.627 -1.224 0.012
H 2.845 -1.225 -1.557
H 2.166 0.495 0.173
H 0.959 0.475 -1.727
H 0.233 -1.673 -3.799
H 0.843 -2.811 -2.730
H 0.337 1.713 0.231